# Conformers, calculated (isolated molecules, atoms numbered as in the SMILES, hydrogens last, from a machine-learned potential, ±0.1 kcal/mol)

## O=C[C@@H]1CCN=N1

conformer	shape	ΔE (kcal/mol)
1	O1-C2-C3-C4 -12°	0.00
2	O1-C2-C3-C4 -8°	0.04
3	O1-C2-C3-C4 -109°	1.29
4	O1-C2-C3-C4 69°	2.40

## COCC[C@@H](S)CN

conformer	shape	ΔE (kcal/mol)
1	C1-O2-C3-C4 180°; O2-C3-C4-C5 55°; C3-C4-C5-S6 60°; C4-C5-S6-H17 -87°; C4-C5-C7-N8 168°	0.00
2	C1-O2-C3-C4 -178°; O2-C3-C4-C5 62°; C3-C4-C5-S6 65°; C4-C5-S6-H17 67°; C4-C5-C7-N8 65°	0.16
3	C1-O2-C3-C4 -177°; O2-C3-C4-C5 59°; C3-C4-C5-S6 65°; C4-C5-S6-H17 62°; C4-C5-C7-N8 61°	0.26
4	C1-O2-C3-C4 -180°; O2-C3-C4-C5 55°; C3-C4-C5-S6 60°; C4-C5-S6-H17 -82°; C4-C5-C7-N8 -68°	0.44
5	C1-O2-C3-C4 176°; O2-C3-C4-C5 -79°; C3-C4-C5-S6 -68°; C4-C5-S6-H17 -62°; C4-C5-C7-N8 56°; hydrogen bond N8-H···O2 2.25 Å	0.47